Calculated positions (Å), relaxed positions (Å), forces (eV/Å, ±0.009) and work on the way back, half of force times distance (eV), distorted molecules. Atoms in the order of the SMILES, hydrogens last

CC(=O)/C=C/[C@@H](O)C(C)(C)C

atom x y z x0 y0 z0 Fx Fy Fz work
C1 1.290 -2.860 1.911 1.213 -3.003 1.881 -3.828 -4.049 -1.192 0.455
C2 1.858 -2.699 0.578 1.803 -2.726 0.522 3.624 -1.421 -2.267 -0.017
O3 2.938 -3.379 0.243 2.802 -3.304 0.136 -4.658 3.067 0.943 0.381
C4 1.201 -1.679 -0.320 1.153 -1.726 -0.356 -0.113 -0.087 -1.516 0.032
C5 0.001 -1.021 -0.099 0.067 -1.019 -0.026 4.957 -2.285 1.675 0.222
C6 -0.501 -0.017 -0.965 -0.578 -0.019 -0.936 -2.126 -0.478 1.207 0.100
O7 -1.845 -0.511 -1.114 -1.944 -0.379 -1.138 -0.319 23.483 6.984 1.482
C8 -0.426 1.395 -0.349 -0.550 1.422 -0.402 -8.184 -0.217 -3.343 0.593
C9 -1.239 2.306 -1.562 -1.203 2.330 -1.441 2.748 2.355 6.993 0.501
C10 0.856 1.855 -0.190 0.903 1.848 -0.205 6.403 1.045 -0.202 0.148
C11 -1.270 1.532 0.933 -1.308 1.534 0.919 -0.917 -0.332 -0.653 0.022
H12 0.180 -3.398 1.900 0.182 -3.345 1.790 2.159 2.086 -0.421 0.081
H13 1.719 -3.677 2.385 1.809 -3.766 2.372 1.699 -1.090 1.019 0.118
H14 1.298 -2.033 2.492 1.207 -2.097 2.487 -0.217 2.606 1.679 -0.078
H15 1.708 -1.523 -1.335 1.638 -1.586 -1.315 -0.623 -0.255 1.588 0.046
H16 -0.452 -1.129 0.859 -0.420 -1.173 0.929 -0.578 -0.204 0.459 0.011
H17 -0.028 -0.085 -1.889 -0.045 -0.024 -1.895 1.029 0.488 -1.718 0.011
H18 -1.875 -1.224 -1.354 -1.963 -1.263 -1.512 -0.386 -21.904 -7.435 1.031
H19 -2.196 1.999 -1.710 -2.243 2.055 -1.604 -2.544 -0.878 -0.450 0.011
H20 -1.155 3.379 -1.040 -1.167 3.367 -1.104 -0.552 -2.056 -1.581 0.066
H21 -0.593 2.243 -2.320 -0.678 2.268 -2.396 1.996 0.022 -3.385 0.044
H22 1.546 1.707 -1.123 1.475 1.737 -1.128 -1.281 0.417 1.471 0.048
H23 0.858 2.909 0.097 0.943 2.896 0.091 0.192 -0.031 -0.166 0.009
H24 1.389 1.308 0.621 1.394 1.259 0.569 -0.225 0.315 -0.362 0.001
H25 -0.757 0.912 1.618 -0.829 0.953 1.709 0.044 -0.745 1.337 0.044
H26 -2.349 1.265 0.854 -2.335 1.190 0.810 0.953 -0.473 -0.340 0.032
H27 -1.356 2.509 1.386 -1.326 2.575 1.244 0.745 0.621 -0.322 0.055

Sum of the work: 5.450 eV. Energy above the relaxed shape: 5.017 eV

C=C[C@@H](CCl)[S@](C)=O

atom x y z x0 y0 z0 Fx Fy Fz work
C1 1.249 1.043 1.538 1.318 0.951 1.501 2.846 -12.844 -2.634 0.738
C2 1.055 -0.146 0.596 0.995 0.026 0.598 -4.335 20.388 -0.415 1.883
C3 0.203 0.327 -0.571 0.127 0.297 -0.585 -3.508 0.637 2.954 0.103
C4 0.989 0.089 -1.710 0.920 0.098 -1.869 -1.104 -2.945 -5.199 0.438
Cl5 -0.074 0.541 -3.618 -0.014 0.589 -3.306 0.596 -0.373 1.840 0.296
S6 -1.389 -0.871 -0.437 -1.286 -0.881 -0.637 0.399 8.617 -9.690 0.946
C7 -1.992 -0.498 0.917 -1.981 -0.458 0.963 -3.785 2.149 11.955 0.297
O8 -0.779 -2.065 -0.543 -0.679 -2.230 -0.510 4.253 -10.044 0.131 1.043
H9 1.951 0.711 2.260 1.958 0.716 2.339 0.298 0.281 1.251 0.051
H10 0.959 1.941 1.553 0.954 1.968 1.422 -2.466 6.689 -0.829 0.151
H11 1.258 -0.968 0.815 1.361 -0.990 0.691 3.589 -12.810 3.069 0.135
H12 -0.267 1.411 -0.437 -0.296 1.304 -0.556 1.517 -2.148 -0.323 0.112
H13 1.115 -1.072 -2.049 1.188 -0.949 -1.991 0.266 3.077 1.197 0.234
H14 1.657 0.859 -2.011 1.818 0.709 -1.848 1.038 -0.082 0.126 0.100
H15 -1.409 -0.600 2.017 -1.250 -0.650 1.744 -1.002 -0.467 -2.786 0.312
H16 -2.259 0.599 1.067 -2.280 0.590 0.954 -0.016 -1.324 -1.080 0.067
H17 -2.960 -1.144 0.948 -2.854 -1.092 1.090 1.414 1.198 0.434 0.137

Sum of the work: 7.044 eV. Energy above the relaxed shape: 7.112 eV

CC#Cc1ccc(-c2ccc(C#N)cc2)o1

atom x y z x0 y0 z0 Fx Fy Fz work
C1 -3.674 3.912 -2.167 -3.674 3.912 -2.167 -0.009 0.002 -0.004 0.000
C2 -2.914 3.075 -1.248 -2.914 3.075 -1.248 0.029 -0.029 0.031 0.000
C3 -2.282 2.379 -0.489 -2.282 2.379 -0.489 -0.053 0.054 -0.049 0.000
C4 -1.546 1.566 0.398 -1.546 1.566 0.398 0.002 0.001 -0.006 0.000
C5 -1.526 1.461 1.757 -1.526 1.461 1.757 -0.034 0.038 -0.063 0.000
C6 -0.569 0.458 2.070 -0.569 0.458 2.070 0.239 -0.258 0.006 0.000
C7 -0.067 0.015 0.880 -0.067 0.015 0.880 0.782 -0.717 -1.249 0.000
C8 0.952 -1.004 0.420 0.926 -0.984 0.527 -1.967 1.536 8.356 0.488
C9 1.242 -1.232 -0.812 1.242 -1.232 -0.812 0.823 -0.566 -4.883 0.000
C10 2.190 -2.187 -1.145 2.190 -2.187 -1.145 0.666 -0.689 -0.063 0.000
C11 2.835 -2.909 -0.141 2.835 -2.909 -0.141 -0.121 0.178 -0.640 0.000
C12 3.816 -3.896 -0.483 3.816 -3.896 -0.483 -0.015 0.011 -0.026 0.000
N13 4.608 -4.694 -0.760 4.608 -4.694 -0.760 0.014 -0.013 0.005 0.000
C14 2.527 -2.666 1.201 2.527 -2.666 1.201 -0.306 0.270 0.626 0.000
C15 1.580 -1.712 1.528 1.580 -1.712 1.528 0.202 -0.095 -1.862 0.000
O16 -0.656 0.685 -0.148 -0.656 0.685 -0.148 -0.176 0.173 0.081 0.000
H17 -4.575 4.285 -1.685 -4.575 4.285 -1.685 0.002 -0.001 0.000 0.000
H18 -3.968 3.341 -3.046 -3.968 3.341 -3.046 -0.002 0.003 -0.001 0.000
H19 -3.082 4.765 -2.494 -3.082 4.765 -2.494 0.000 0.001 0.002 0.000
H20 -2.128 2.036 2.438 -2.128 2.036 2.438 0.020 -0.016 -0.003 0.000
H21 -0.291 0.110 3.049 -0.291 0.110 3.049 -0.008 0.010 -0.002 0.000
H22 0.741 -0.674 -1.588 0.741 -0.674 -1.588 0.029 -0.021 -0.121 0.000
H23 2.433 -2.377 -2.180 2.433 -2.377 -2.180 0.023 -0.023 0.010 0.000
H24 3.030 -3.227 1.974 3.030 -3.227 1.974 0.027 -0.027 0.004 0.000
H25 1.346 -1.530 2.567 1.346 -1.530 2.567 -0.166 0.179 -0.150 0.000

Sum of the work: 0.488 eV. Energy above the relaxed shape: 0.457 eV

O=[N+]([O-])[SiH2]OCCCl

atom x y z x0 y0 z0 Fx Fy Fz work
O1 1.898 0.628 -1.234 1.878 0.652 -1.258 -0.683 1.713 0.412 0.022
N2 1.235 1.617 -0.826 1.193 1.585 -0.852 0.010 -1.409 -0.623 0.030
O3 1.203 2.742 -1.333 1.176 2.710 -1.355 0.406 -0.443 -0.014 0.002
Si4 0.090 1.475 0.610 0.127 1.463 0.651 0.770 -0.694 1.294 0.045
O5 0.142 -0.075 1.232 0.137 -0.041 1.220 -0.384 1.738 -0.762 0.035
C6 -0.621 -1.219 0.895 -0.578 -1.215 0.882 4.771 -1.758 -1.729 0.110
C7 -0.328 -1.733 -0.563 -0.388 -1.629 -0.555 -3.382 4.231 1.496 0.327
Cl8 -1.217 -0.502 -1.715 -1.228 -0.496 -1.650 0.521 -0.820 0.651 0.016
H9 -1.235 1.979 0.218 -1.176 1.981 0.242 0.214 -0.135 -0.031 0.006
H10 0.851 2.375 1.569 0.844 2.301 1.609 -0.651 -0.646 -0.465 0.017
H11 -0.132 -2.021 1.477 -0.191 -2.006 1.525 -0.756 0.237 0.277 0.031
H12 -1.609 -1.103 1.083 -1.638 -1.078 1.096 -2.977 0.275 0.565 0.050
H13 0.640 -1.580 -0.828 0.662 -1.616 -0.833 2.830 -0.106 -0.631 0.035
H14 -0.796 -2.622 -0.764 -0.817 -2.612 -0.723 -0.690 -2.185 -0.442 -0.013

Sum of the work: 0.714 eV. Energy above the relaxed shape: 0.726 eV

COC(=O)c1cc(B(O)O)no1

atom x y z x0 y0 z0 Fx Fy Fz work
C1 -0.915 2.667 -2.644 -0.915 2.667 -2.644 -0.003 0.003 -0.034 0.000
O2 -0.544 1.569 -1.798 -0.544 1.569 -1.798 0.007 -0.015 0.078 0.000
C3 -0.563 1.859 -0.492 -0.563 1.859 -0.492 -0.024 0.098 -0.129 0.000
O4 -0.854 2.927 -0.024 -0.854 2.927 -0.024 0.015 -0.056 0.031 0.000
C5 -0.171 0.675 0.298 -0.171 0.675 0.298 0.065 -0.229 0.123 0.000
C6 0.164 -0.594 -0.047 0.164 -0.594 -0.047 0.077 -0.281 -0.102 0.000
C7 0.425 -1.224 1.201 0.425 -1.224 1.201 -0.760 2.820 0.373 0.000
B8 0.823 -2.511 1.765 0.858 -2.688 1.562 0.909 -5.633 -9.972 1.527
O9 1.048 -3.062 2.851 1.048 -3.062 2.851 0.523 -0.540 5.600 0.000
O10 1.035 -3.567 0.547 1.035 -3.567 0.547 -0.647 2.881 2.332 0.000
N11 0.252 -0.373 2.190 0.252 -0.373 2.190 -0.270 0.888 -0.157 0.000
O12 -0.126 0.829 1.633 -0.126 0.829 1.633 -0.014 0.115 0.206 0.000
H13 -0.835 2.290 -3.656 -0.835 2.290 -3.656 0.003 0.001 0.010 0.000
H14 -0.242 3.505 -2.487 -0.242 3.505 -2.487 -0.001 -0.010 0.003 0.000
H15 -1.933 2.978 -2.428 -1.933 2.978 -2.428 -0.002 0.002 0.009 0.000
H16 0.217 -1.016 -1.033 0.217 -1.016 -1.033 0.009 -0.034 0.009 0.000
H17 0.887 -2.338 3.461 0.887 -2.338 3.461 0.141 -0.186 1.358 0.000
H18 1.296 -4.435 0.862 1.296 -4.435 0.862 -0.030 0.175 0.263 0.000

Sum of the work: 1.527 eV. Energy above the relaxed shape: 1.756 eV